**Bonds broken and formed (calculated, gas phase, 298.15 K, bond dissociation enthalpies in kJ/mol, ±2 kJ/mol)**

c1ccc(Cc2cnccc2C2CC2)cc1 + ClCl → Cl + Clc1ccc(Cc2cnccc2C2CC2)cc1
Broken: H-C in c1ccc(Cc2cnccc2C2CC2)cc1 473, Cl-Cl in ClCl 242
Formed: H-Cl in Cl 431, C-Cl in Clc1ccc(Cc2cnccc2C2CC2)cc1 406
ΔH = 715 - 837 = -122 kJ/mol

Brc1c[nH]c(Br)n1 + ClCl → Cl + Clc1[nH]c(Br)nc1Br
Broken: H-C in Brc1c[nH]c(Br)n1 511, Cl-Cl in ClCl 242
Formed: H-Cl in Cl 431, C-Cl in Clc1[nH]c(Br)nc1Br 426
ΔH = 753 - 857 = -104 kJ/mol

Brc1c[nH]c(C2CC2)n1 + CCl → C + ClC1(c2nc(Br)c[nH]2)CC1
Broken: H-C in Brc1c[nH]c(C2CC2)n1 418, C-Cl in CCl 350
Formed: H-C in C 438, C-Cl in ClC1(c2nc(Br)c[nH]2)CC1 350
ΔH = 768 - 788 = -20 kJ/mol

Brc1c[nH]cn1 + S → Sc1nc(Br)c[nH]1 + [H][H]
Broken: C-H in Brc1c[nH]cn1 492, S-H in S 380
Formed: C-S in Sc1nc(Br)c[nH]1 385, H-H in [H][H] 435
ΔH = 872 - 820 = 52 kJ/mol